Proton affinities of C#CCC1C=C(COC)C1 (calculated, isolated molecules, 298.15 K, ±0.5 kcal/mol):

| ion formed | atom | proton affinity (kcal/mol) |
| --- | --- | --- |
| C#CCC1C=C(C[OH+]C)C1 | O | 203.3 |